Distorted molecules, computed positions (Å) and forces (eV/Å, ±0.009). Atoms in the order of the SMILES, hydrogens last

O=[N+]([O-])COO:

Energy above the relaxed shape: 0.205 eV

9
positions, forces
O 1.807 -0.651 -1.145 -1.501 0.606 1.953
N 1.052 -0.320 -0.189 2.163 -0.840 -0.759
O 1.225 -0.590 0.999 -0.081 0.128 -0.985
C -0.152 0.462 -0.579 -0.650 0.074 -1.750
O -0.858 0.909 0.489 -0.629 -0.594 0.858
O -1.556 -0.279 1.069 -1.183 1.454 -1.916
H 0.194 1.365 -1.158 -0.286 -1.034 0.634
H -0.734 -0.252 -1.224 0.514 0.820 0.510
H -0.897 -0.557 1.662 1.652 -0.615 1.455

C=COP(=O)(O)O:

Energy above the relaxed shape: 1.566 eV

12
positions, forces
C -1.812 -0.889 1.442 -0.060 -0.087 0.009
C -1.142 -0.577 0.344 0.143 0.313 -0.010
O -0.230 0.467 0.356 -1.552 0.272 -0.074
P 0.921 0.509 -0.726 -2.901 2.220 -0.635
O 0.552 0.076 -2.065 0.449 -0.255 0.044
O 1.437 1.989 -0.586 -0.128 0.357 -0.468
O 1.888 -0.197 0.167 7.084 -5.176 -2.870
H -1.647 -0.364 2.369 0.000 0.019 0.004
H -2.542 -1.681 1.403 0.012 0.000 0.010
H -1.264 -1.059 -0.616 -0.018 -0.022 0.005
H 1.014 2.571 -1.223 0.049 0.077 -0.007
H 2.650 -0.724 -0.671 -3.078 2.283 3.990

CC#CC(=O)C(=O)c1ccco1:

Energy above the relaxed shape: 1.166 eV

18
positions, forces
C 3.525 1.634 2.567 -0.028 -0.004 0.012
C 2.508 0.882 1.846 -0.007 0.016 -0.023
C 1.664 0.261 1.245 0.072 0.052 0.067
C 0.654 -0.486 0.539 0.098 -0.850 0.133
O 0.571 -1.695 0.580 0.120 -0.108 0.101
C -0.322 0.377 -0.280 -1.688 -16.842 0.048
O -0.206 1.437 -0.275 2.008 18.715 0.050
C -1.370 -0.306 -1.028 -0.584 -1.194 -0.346
C -1.730 -1.616 -1.201 0.041 0.191 0.018
C -2.860 -1.607 -2.063 -0.088 0.080 -0.070
C -3.101 -0.298 -2.345 -0.050 -0.119 -0.033
O -2.212 0.505 -1.730 0.092 0.068 0.063
H 3.496 2.684 2.284 0.007 -0.001 0.005
H 4.514 1.238 2.350 0.011 -0.005 -0.005
H 3.355 1.557 3.639 0.006 0.004 -0.006
H -1.237 -2.461 -0.760 0.009 -0.008 0.002
H -3.418 -2.452 -2.423 -0.016 -0.001 -0.011
H -3.842 0.198 -2.945 -0.003 0.005 -0.005

C=C(C)C/C(=N/O)C(=O)O:

Energy above the relaxed shape: 0.540 eV

19
positions, forces
C 0.157 -0.008 2.390 0.006 0.026 0.022
C 0.054 -0.695 1.253 0.031 0.011 -0.026
C -1.065 -1.653 0.978 -0.016 -0.026 -0.003
C 1.068 -0.526 0.143 -0.011 -0.015 0.007
C 0.515 0.349 -0.946 0.095 -0.074 0.153
N 0.090 -0.248 -1.996 -0.035 0.087 -0.068
O -0.443 0.622 -2.967 -0.003 -0.253 -0.123
C 0.517 1.839 -0.652 -0.877 -0.281 -1.209
O 1.231 2.278 0.206 -0.675 0.412 -0.580
O -0.356 2.560 -1.435 4.623 4.973 7.875
H -0.577 -0.120 3.177 0.003 0.003 -0.003
H 0.969 0.689 2.553 -0.013 -0.021 -0.001
H -1.579 -1.399 0.049 0.000 0.008 -0.001
H -1.790 -1.653 1.788 0.001 -0.004 -0.001
H -0.680 -2.668 0.855 0.004 0.009 0.003
H 1.314 -1.493 -0.294 0.007 -0.006 0.008
H 1.972 -0.062 0.529 0.003 -0.015 0.001
H -0.741 0.017 -3.650 0.030 -0.038 0.010
H -0.703 2.109 -2.069 -3.173 -4.795 -6.062

CC(=O)OCCOC(F)(F)F:

Energy above the relaxed shape: 0.601 eV

18
positions, forces
C -2.459 -1.836 -0.126 -0.018 0.000 0.018
C -1.139 -1.477 0.482 0.012 -0.027 -0.057
O -0.902 -1.394 1.660 0.007 0.024 0.007
O -0.215 -1.252 -0.475 -0.038 -0.241 -0.080
C 1.091 -0.917 0.001 -0.820 0.850 0.968
C 1.098 0.561 0.483 7.569 -2.673 -6.065
O 1.053 1.310 -0.800 -0.533 -0.060 1.239
C 1.015 2.632 -0.611 -0.027 -0.021 -0.168
F 0.916 3.220 -1.788 0.035 0.078 -0.058
F 2.113 3.094 0.001 0.009 0.042 0.001
F -0.026 3.015 0.139 -0.034 0.036 0.046
H -2.349 -2.741 -0.720 -0.005 0.002 0.000
H -2.781 -1.040 -0.794 0.000 -0.001 0.003
H -3.190 -1.989 0.659 0.016 0.006 -0.013
H 1.759 -1.126 -0.830 0.033 0.428 0.103
H 1.343 -1.539 0.857 -0.004 -0.109 -0.025
H 0.410 0.795 1.107 -4.617 1.625 3.939
H 2.169 0.718 0.842 -1.585 0.040 0.142

C=CC/C=C/N[C@@H](O)C=C:

Energy above the relaxed shape: 3.867 eV

23
positions, forces
C -1.860 -4.062 0.434 0.387 0.013 -0.888
C -1.640 -2.871 0.904 1.748 3.108 4.678
C -2.098 -1.484 0.348 4.284 -1.421 0.347
C -0.801 -0.596 0.133 -1.897 -4.700 -2.747
C -0.788 0.589 0.632 1.371 2.304 2.710
N 0.336 1.404 0.606 0.400 5.291 0.227
C 1.264 1.448 -0.484 4.323 -6.011 3.177
O 0.859 1.638 -1.735 -4.565 -1.615 -1.332
C 2.535 2.222 -0.275 -5.798 0.146 -3.711
C 2.616 3.131 -1.207 7.045 4.348 2.443
H -1.384 -4.877 0.942 -0.320 -0.645 -0.428
H -2.257 -3.982 -0.548 -0.684 -1.332 -0.740
H -0.986 -2.864 1.957 -1.829 0.446 -2.635
H -2.372 -1.698 -0.649 -1.431 0.044 -0.937
H -2.764 -0.968 0.998 -0.811 0.171 0.161
H -0.102 -1.051 -0.659 -0.852 1.071 1.434
H -1.421 0.822 1.508 -0.112 0.087 -0.990
H 0.205 2.440 0.840 -0.632 -2.074 0.080
H 1.685 0.310 -0.334 -0.637 1.654 -0.928
H 0.039 1.047 -1.646 1.169 1.326 -1.533
H 2.948 2.087 0.597 2.853 -0.259 4.193
H 3.631 3.915 -0.949 -3.025 -2.047 -1.369
H 2.093 3.288 -2.083 -0.984 0.098 -1.209

CC(C)COCOCC(C)(C)C:

Energy above the relaxed shape: 0.628 eV

34
positions, forces
C -3.550 -1.953 1.097 0.096 1.020 -0.908
C -2.099 -2.128 0.794 1.855 1.227 3.113
C -1.499 -3.310 1.566 -1.278 -0.597 -0.711
C -1.288 -0.870 1.274 0.283 -1.023 -1.837
O -1.720 0.241 0.523 -0.605 -0.163 -0.623
C -1.078 1.423 0.831 -0.869 0.433 2.375
O 0.242 1.469 0.552 1.809 -0.469 -2.250
C 0.467 1.437 -0.929 0.880 0.214 1.821
C 2.008 1.371 -1.179 -2.054 -0.203 -0.846
C 2.657 2.574 -0.542 0.135 0.972 -1.588
C 2.545 0.075 -0.608 0.781 -0.322 -1.893
C 2.158 1.363 -2.731 -1.010 2.054 1.422
H -4.080 -2.791 0.724 -0.739 -0.952 -0.034
H -3.899 -1.093 0.511 -0.147 -0.026 0.489
H -3.718 -1.807 2.157 -0.155 0.020 0.132
H -1.894 -2.195 -0.227 0.087 -0.365 -1.724
H -2.048 -4.213 1.257 0.314 0.066 0.100
H -1.670 -3.225 2.632 0.056 0.245 0.238
H -0.455 -3.469 1.378 0.524 0.024 -0.108
H -0.211 -1.033 1.050 -0.480 -0.038 0.409
H -1.433 -0.689 2.317 -0.082 0.103 0.945
H -1.600 2.220 0.321 -0.452 0.174 -0.232
H -1.122 1.575 1.949 -0.144 0.070 -0.880
H 0.022 2.365 -1.299 0.121 -0.061 -0.259
H -0.037 0.572 -1.350 -0.085 -0.083 -0.002
H 2.547 2.576 0.513 -0.262 0.070 0.895
H 3.713 2.537 -0.771 0.465 0.097 0.016
H 2.276 3.541 -0.985 0.220 -0.995 0.563
H 2.396 0.035 0.424 -0.144 -0.131 1.708
H 3.625 -0.014 -0.842 -0.457 0.066 0.257
H 2.061 -0.795 -1.075 0.021 0.245 0.144
H 1.646 0.542 -3.180 -0.305 -0.581 -0.299
H 3.188 1.346 -2.951 1.283 -0.153 -0.536
H 1.740 2.335 -3.112 0.342 -0.942 0.103

CC/C=C\[C@@H]1CO1:

Energy above the relaxed shape: 0.265 eV

17
positions, forces
C -0.484 -2.360 1.276 -0.643 1.888 0.933
C 0.474 -1.200 0.874 -1.710 0.127 -0.970
C -0.249 0.159 1.055 1.655 -2.418 -1.052
C -0.392 1.080 0.128 0.302 0.555 -0.803
C 0.138 1.037 -1.241 -0.153 0.537 -0.992
C 0.514 2.295 -1.954 0.568 -2.145 -0.945
O -0.721 1.637 -2.259 0.372 0.290 0.458
H -0.020 -3.303 1.175 0.530 -1.003 0.085
H -0.844 -2.193 2.333 0.496 -0.382 -0.977
H -1.381 -2.351 0.659 0.029 0.039 -0.128
H 1.341 -1.251 1.499 0.620 0.109 0.285
H 0.774 -1.354 -0.194 -0.074 0.229 0.978
H -0.647 0.303 2.004 -0.707 0.370 1.585
H -0.883 1.993 0.370 -0.464 0.572 0.146
H 0.567 0.113 -1.609 0.138 0.111 0.173
H 0.466 3.210 -1.442 -0.297 1.075 0.598
H 1.287 2.233 -2.751 -0.659 0.047 0.627